## Effects of one substituent (calculated, gas phase)

### Length of the B-C bond

substituent: molecule; length of the B-C bond (Å)
cyano: CC#CCBC#N; 1.557
difluoromethyl: CC#CCBC(F)F; 1.559
carbamoyl: CC#CCBC(N)=O; 1.570
trimethylsilyl: CC#CCB[Si](C)(C)C; 1.573
cyanomethyl: CC#CCBCC#N; 1.574
H: BCC#CC; 1.579

### Length of the C-C bond

substituent: molecule; length of the C-C bond (Å)
chloro: O=C(O)c1cccc(CCl)c1; 1.494
H: Cc1cccc(C(=O)O)c1; 1.502
ethyl: CCCc1cccc(C(=O)O)c1; 1.503
propargyl: C#CCCc1cccc(C(=O)O)c1; 1.503
hydroxymethyl: O=C(O)c1cccc(CCO)c1; 1.503
benzyl: O=C(O)c1cccc(CCc2ccccc2)c1; 1.503
cyclobutyl: O=C(O)c1cccc(CC2CCC2)c1; 1.503
cyanomethyl: N#CCCc1cccc(C(=O)O)c1; 1.504
difluoromethyl: O=C(O)c1cccc(CC(F)F)c1; 1.504
dimethylamino: CN(C)Cc1cccc(C(=O)O)c1; 1.505
2-oxopropyl: CC(=O)CCc1cccc(C(=O)O)c1; 1.506
carboxymethyl: O=C(O)CCc1cccc(C(=O)O)c1; 1.506
amino: NCc1cccc(C(=O)O)c1; 1.508

### Length of the N:O bond

substituent: molecule; length of the N:O bond (Å)
carboxy: CN(C)c1cc(C(=O)O)no1; 1.394
formyl: CN(C)c1cc(C=O)no1; 1.396
nitro: CN(C)c1cc([N+](=O)[O-])no1; 1.397
cyano: CN(C)c1cc(C#N)no1; 1.398
carbamoyl: CN(C)c1cc(C(N)=O)no1; 1.399
acetyl: CC(=O)c1cc(N(C)C)on1; 1.399
trifluoromethyl: CN(C)c1cc(C(F)(F)F)no1; 1.400
methoxycarbonyl: COC(=O)c1cc(N(C)C)on1; 1.401
ethynyl: C#Cc1cc(N(C)C)on1; 1.403
methylsulfonyl: CN(C)c1cc(S(C)(=O)=O)no1; 1.406
vinyl: C=Cc1cc(N(C)C)on1; 1.407
phenyl: CN(C)c1cc(-c2ccccc2)no1; 1.407
acetoxy: CC(=O)Oc1cc(N(C)C)on1; 1.407
acetamido: CC(=O)Nc1cc(N(C)C)on1; 1.409
hydroxymethyl: CN(C)c1cc(CO)no1; 1.410
fluoro: CN(C)c1cc(F)no1; 1.412
aminomethyl: CN(C)c1cc(CN)no1; 1.412
chloro: CN(C)c1cc(Cl)no1; 1.412
H: CN(C)c1ccno1; 1.412
benzyl: CN(C)c1cc(Cc2ccccc2)no1; 1.414
tert-butyl: CN(C)c1cc(C(C)(C)C)no1; 1.414
methyl: Cc1cc(N(C)C)on1; 1.415
bromo: CN(C)c1cc(Br)no1; 1.415
ethyl: CCc1cc(N(C)C)on1; 1.415
cyclopropyl: CN(C)c1cc(C2CC2)no1; 1.416
hydroxy: CN(C)c1cc(O)no1; 1.416
isopropyl: CC(C)c1cc(N(C)C)on1; 1.416
methoxy: COc1cc(N(C)C)on1; 1.417
mercapto: CN(C)c1cc(S)no1; 1.418
methylthio: CSc1cc(N(C)C)on1; 1.419
amino: CN(C)c1cc(N)no1; 1.419
dimethylamino: CN(C)c1cc(N(C)C)on1; 1.420